# Calculated reaction enthalpies from bond strengths (isolated molecules, 298.15 K, bond dissociation enthalpies in kJ/mol, machine-learned potential, ±3 kJ/mol)

OCc1ccc2nc(Cc3ccccc3)[nH]c2c1 + S (hydrogen sulfide) → Sc1ccc2nc(Cc3ccccc3)[nH]c2c1 + CO (methanol); broken C-C in OCc1ccc2nc(Cc3ccccc3)[nH]c2c1 416.7, S-H in S (hydrogen sulfide) 380.5; formed C-S in Sc1ccc2nc(Cc3ccccc3)[nH]c2c1 367.3, C-H in CO (methanol) 401.6; ΔH 797.2 - 768.9 = 28.3 kJ/mol